Bonds broken and formed, calculated (gas phase, 298.15 K, bond dissociation enthalpies in kcal/mol, ±0.5 kcal/mol)

CC(C)(CN)C1CC1 + water, O -> CC(C)(CO)C1CC1 + ammonia, N; broken C-N in CC(C)(CN)C1CC1 86.7, O-H in water, O 118.6; formed C-O in CC(C)(CO)C1CC1 95.9, N-H in ammonia, N 107.2; ΔH 205.3 - 203.1 = 2.2 kcal/mol